Bond dissociation enthalpy by substituent (calculated, gas phase, 298.15 K, machine-learned potential, ±0.5 kcal/mol)

| substituent | molecule | product | bond dissociation enthalpy (kcal/mol) |
| --- | --- | --- | --- |
| methylsulfonyl | CS(=O)(=O)C1C=C(C(F)F)C1 | CS(=O)(=O)C1[CH]C(C(F)F)=C1 + [H] | 92.6 |
| 4-chlorophenyl | FC(F)C1=CC(c2ccc(Cl)cc2)C1 | FC(F)C1=CC(c2ccc(Cl)cc2)[CH]1 + [H] | 92.9 |
| mercapto | FC(F)C1=CC(S)C1 | FC(F)C1=CC(S)[CH]1 + [H] | 93.0 |
| cyanomethyl | N#CCC1C=C(C(F)F)C1 | N#CCC1[CH]C(C(F)F)=C1 + [H] | 93.0 |
| methoxymethyl | COCC1C=C(C(F)F)C1 | COCC1[CH]C(C(F)F)=C1 + [H] | 93.1 |
| H | FC(F)C1=CCC1 | FC(F)C1=CC[CH]1 + [H] | 93.2 |
| trifluoromethoxy | FC(F)C1=CC(OC(F)(F)F)C1 | FC(F)C1=CC(OC(F)(F)F)[CH]1 + [H] | 93.6 |

| substituent | molecule | product | bond dissociation enthalpy (kcal/mol) |
| --- | --- | --- | --- |
| 4-fluorophenyl | CS(=O)CSCc1ccc(F)cc1 | CS(=O)C[S] + [CH2]c1ccc(F)cc1 | 65.6 |
| phenoxy | CS(=O)CSCOc1ccccc1 | CS(=O)C[S] + [CH2]Oc1ccccc1 | 72.9 |
| chloromethyl | CS(=O)CSCCCl | CS(=O)C[S] + [CH2]CCl | 74.7 |
| H | CSCS(C)=O | [CH3] + CS(=O)C[S] | 74.9 |
| trifluoromethyl | CS(=O)CSCC(F)(F)F | CS(=O)C[S] + [CH2]C(F)(F)F | 76.3 |
| dihydroxyboryl | CS(=O)CSCB(O)O | CS(=O)C[S] + [CH2]B(O)O | 76.6 |